## Reaction enthalpies from bond strengths, computed (gas phase, 298.15 K, bond dissociation enthalpies in kcal/mol, machine-learned potential, ±0.5 kcal/mol)

CNC(=O)CCC(C)=O + methane (C) -> ethane (CC) + CC(=O)CCC(N)=O: ΔH -2.5 kcal/mol
  broken: C-N in CNC(=O)CCC(C)=O 94.9, C-H in methane (C) 104.7
  formed: C-C in ethane (CC) 90.0, N-H in CC(=O)CCC(N)=O 112.1